# Computed isomers (gas phase, 298.15 K)

## C6H12O5 (±0.9 kJ/mol)

isomer: relative enthalpy (kJ/mol)
- COC[C@@H](O)[C@H](O)CC(=O)O: 2.8
- COC[C@@H](O)[C@@H](O)CC(=O)O: 0.0

## C4H6O2S (±1.4 kJ/mol)

- C[S@@](=O)C=C=CO: 296.9
- C=C=CS(C)(=O)=O: 237.5
- C[S@@](=O)/C=C/C=O: 195.3
- O=C/C=C/OCS: 150.2
- O=C/C=C/[C@@H](O)S: 122.5
- C=CC(=O)OCS: 74.2
- CC(=O)O/C=C\S: 61.9
- COC(=O)/C=C\S: 59.1
- O=C(O)C/C=C\S: 32.6
- O=C(O)/C=C/CS: 29.6
- CS/C=C/C(=O)O: 28.9
- C/C(S)=C/C(=O)O: 0.0

## C11H11NO2 (±3 kJ/mol)

- N#Cc1ccc(CC(=O)CCO)cc1: 50.7
- NC(=O)CC(=C=O)Cc1ccccc1: 45.5
- NC(=O)c1cccc(/C=C\CC=O)c1: 26.4
- CC(=O)OCCc1cccc(C#N)c1: 0.0

## C8H15N (±0.8 kJ/mol)

- C=C[C@@H]1CC[C@@H]1N(C)C: 5.7
- C=C[C@@H]1CC[C@H]1N(C)C: 0.0

## C13H18N2O (±3 kJ/mol)

- C=CCC/N=C(\Cc1ccc(N)cc1)OC: 85.2
- CN(C)CNC(=O)c1cccc(C2CC2)c1: 62.2
- Nc1ccc(CNC(=O)CC2CCC2)cc1: 0.0

## C12H13N3OS (±3 kJ/mol)

- c1nnc(CSc2cnc3c(c2)CCCC3)o1: 15.5
- O[C@@H](c1ccn[nH]1)[C@@H]1CSCc2cnccc21: 0.0

## C19H26N4O (±1.4 kJ/mol)

- C=C(c1ncnnc1C#CC)N(C)[C@@H]1CCOC[C@H]2CCC[C@H]2C1: 10.2
- C=C(c1ncnnc1C#CC)N(C)[C@@H]1CCOC[C@@H]2CCC[C@@H]2C1: 6.9
- C=C(c1ncnnc1C#CC)N(C)[C@@H]1CCOC[C@H]2CCC[C@@H]2C1: 1.8
- C=C(c1ncnnc1C#CC)N(C)[C@@H]1CCOC[C@@H]2CCC[C@H]2C1: 0.0

## C10H11BrO (±0.9 kJ/mol)

- Cc1ccc(/C=C\[C@@H](O)Br)cc1: 5.2
- Cc1ccc(/C=C/[C@@H](O)Br)cc1: 0.0